Calculated vibrations (gas phase, harmonic)

CSCO/C=C\c1ccc(Cl)cc1, C10H11ClOS:

Frequencies (harmonic, cm-1): 11, 31, 52, 83, 112, 137, 165, 211, 225, 269, 319, 340, 383, 416, 440, 473, 564, 629, 642, 714, 721, 758, 760, 762, 817, 839, 853, 908, 929, 966, 981, 986, 1000, 1034, 1052, 1109, 1121, 1129, 1203, 1223, 1258, 1302, 1314, 1339, 1349, 1366, 1430, 1449, 1474, 1486, 1492, 1531, 1608, 1642, 1706, 3046, 3049, 3131, 3139, 3154, 3168, 3180, 3191, 3206, 3213, 3238
Zero-point energy: 489.5 kJ/mol
Entropy at 298.15 K (vibrations below 60 cm^-1 counted as 60): 487.7 J/(mol K)
Rotational constants (GHz): 1.493, 0.228, 0.211

CSCO/C=C\c1ccc([N+](=O)[O-])cc1, C10H11NO3S:

Frequencies (harmonic, cm-1): 12, 26, 51, 59, 80, 105, 133, 160, 202, 209, 254, 313, 316, 372, 418, 420, 469, 529, 558, 617, 638, 702, 714, 748, 754, 764, 784, 808, 849, 870, 880, 906, 934, 981, 986, 1001, 1001, 1034, 1051, 1105, 1129, 1135, 1206, 1226, 1263, 1306, 1337, 1344, 1352, 1367, 1384, 1436, 1455, 1474, 1487, 1492, 1535, 1577, 1644, 1646, 1702, 3049, 3054, 3135, 3142, 3156, 3171, 3187, 3194, 3229, 3234, 3246
Zero-point energy: 521.0 kJ/mol
Entropy at 298.15 K (vibrations below 60 cm^-1 counted as 60): 516.6 J/(mol K)
Rotational constants (GHz): 1.366, 0.196, 0.181

C[Si](C)(C)/C=C/OCS, C6H14OSSi:

Frequencies (harmonic, cm-1): 31, 55, 90, 123, 155, 173, 184, 188, 193, 200, 215, 223, 278, 303, 332, 404, 554, 637, 676, 700, 701, 712, 753, 757, 798, 813, 839, 862, 865, 904, 963, 986, 1073, 1154, 1254, 1287, 1287, 1295, 1307, 1349, 1384, 1458, 1460, 1463, 1470, 1472, 1479, 1484, 1644, 2713, 3026, 3027, 3027, 3068, 3107, 3108, 3110, 3112, 3113, 3114, 3145, 3162, 3195
Zero-point energy: 490.6 kJ/mol
Entropy at 298.15 K (vibrations below 60 cm^-1 counted as 60): 481.0 J/(mol K)
Rotational constants (GHz): 1.932, 0.514, 0.475

C[Si](C)(C)/C=C\OCS, C6H14OSSi:

Frequencies (harmonic, cm-1): 14, 33, 88, 93, 146, 161, 168, 171, 177, 211, 214, 227, 255, 305, 402, 436, 594, 656, 677, 692, 702, 703, 714, 733, 776, 788, 811, 863, 865, 878, 948, 979, 1075, 1127, 1217, 1282, 1285, 1292, 1315, 1354, 1401, 1456, 1462, 1462, 1468, 1471, 1479, 1487, 1657, 2707, 3026, 3027, 3028, 3051, 3108, 3108, 3110, 3111, 3118, 3120, 3136, 3158, 3167
Zero-point energy: 488.9 kJ/mol
Entropy at 298.15 K (vibrations below 60 cm^-1 counted as 60): 484.8 J/(mol K)
Rotational constants (GHz): 2.279, 0.505, 0.495

C[Si](C)(C)/C=C/OCc1ccc([N+](=O)[O-])cc1, C12H17NO3Si:

Frequencies (harmonic, cm-1): 19, 20, 24, 56, 74, 92, 116, 148, 154, 172, 181, 190, 193, 201, 233, 253, 267, 300, 328, 338, 346, 416, 444, 486, 527, 558, 635, 636, 668, 676, 696, 701, 702, 751, 754, 758, 810, 817, 818, 852, 861, 862, 864, 874, 900, 980, 987, 989, 1001, 1034, 1049, 1122, 1134, 1168, 1195, 1226, 1260, 1287, 1288, 1295, 1302, 1327, 1342, 1379, 1386, 1396, 1449, 1458, 1460, 1462, 1470, 1471, 1479, 1496, 1535, 1586, 1644, 1652, 1658, 3025, 3026, 3027, 3034, 3099, 3106, 3108, 3109, 3111, 3113, 3113, 3144, 3179, 3190, 3206, 3234, 3235
Zero-point energy: 710.6 kJ/mol
Entropy at 298.15 K (vibrations below 60 cm^-1 counted as 60): 591.3 J/(mol K)
Rotational constants (GHz): 0.659, 0.197, 0.175